Reaction enthalpies from bond strengths (calculated, isolated molecules, 298.15 K, bond dissociation enthalpies in kJ/mol, ±1.9 kJ/mol)

C=Cc1ncn[nH]1 + OO (hydrogen peroxide) -> O (water) + C=C(O)c1ncn[nH]1; broken H-C in C=Cc1ncn[nH]1 451.9, O-O in OO (hydrogen peroxide) 209.5; formed H-O in O (water) 496.4, C-O in C=C(O)c1ncn[nH]1 457.6; ΔH 661.4 - 954.0 = -292.6 kJ/mol

O=P(O)(O)CCF + [H][H] (hydrogen) -> CCP(=O)(O)O + F (hydrogen fluoride); broken C-F in O=P(O)(O)CCF 469.3, H-H in [H][H] (hydrogen) 435.4; formed C-H in CCP(=O)(O)O 424.3, F-H in F (hydrogen fluoride) 570.3; ΔH 904.7 - 994.6 = -89.9 kJ/mol